**Geometry and vibrations, calculated (gas phase, Å, at the energy minimum)**

**CSC/C(O)=C/c1ccccc1, C10H12OS**

Vibrational wavenumbers, cm⁻¹: 32, 45, 88, 103, 132, 163, 230, 259, 288, 320, 346, 411, 486, 530, 554, 601, 626, 685, 705, 719, 764, 771, 835, 849, 861, 893, 923, 932, 984, 989, 1005, 1012, 1017, 1053, 1106, 1172, 1177, 1186, 1206, 1233, 1264, 1325, 1354, 1362, 1373, 1411, 1456, 1476, 1486, 1488, 1532, 1623, 1650, 1737, 3047, 3050, 3119, 3139, 3152, 3169, 3173, 3182, 3192, 3205, 3240, 3672
Zero-point energy: 5.341 eV
Entropy at 298.15 K (vibrations below 60 cm^-1 counted as 60): 455.6 J/(mol K)
Rotational constants (GHz): 2.277, 0.347, 0.332

24
CSC/C(O)=C/c1ccccc1 C10H12OS
C -1.1227 -2.2215 3.0059
H 1.0189 0.1787 1.9353
C -0.4816 2.9098 -2.2007
H -1.4652 -2.4508 -0.3538
H -1.4883 -2.6676 3.9198
C -0.1873 -1.1933 3.0509
H -0.7184 2.5648 -1.1968
H 0.1784 -0.8389 4.0046
C 0.2907 -0.6138 1.8821
H -0.7215 3.9664 -2.2865
S 1.2807 2.7430 -2.5349
C -0.1653 -1.0563 0.6323
C -1.5809 -2.6718 1.7726
H -2.3073 -3.4707 1.7203
C 1.0781 0.5450 -0.8898
O 1.6240 1.2968 0.1025
H 2.5095 0.7557 -2.4659
C 1.4525 0.9572 -2.2809
C 0.2797 -0.5066 -0.6469
H -0.0820 -1.0216 -1.5277
H 1.9133 2.1285 -0.3010
H 0.8609 0.4126 -3.0135
C -1.1056 -2.0953 0.6034
H -1.0605 2.3494 -2.9312

**OCOc1cc(Cl)cc(Oc2cnco2)c1, C10H8ClNO4**

Vibrational wavenumbers, cm⁻¹: 7, 35, 48, 66, 131, 172, 185, 202, 238, 257, 303, 329, 347, 367, 433, 476, 530, 554, 594, 648, 655, 660, 673, 694, 739, 795, 814, 864, 874, 880, 883, 928, 990, 1015, 1017, 1050, 1086, 1105, 1110, 1114, 1129, 1180, 1250, 1262, 1279, 1300, 1315, 1349, 1391, 1404, 1444, 1482, 1490, 1534, 1567, 1631, 1648, 1656, 3070, 3133, 3225, 3232, 3235, 3292, 3297, 3837
Zero-point energy: 4.680 eV
Entropy at 298.15 K (vibrations below 60 cm^-1 counted as 60): 497.1 J/(mol K)
Rotational constants (GHz): 0.574, 0.318, 0.219

24
OCOc1cc(Cl)cc(Oc2cnco2)c1 C10H8ClNO4
C 0.3187 2.4284 0.6522
N 0.9898 3.6144 0.9586
C 0.1056 -0.5828 -0.3111
H 1.8559 5.0096 -0.3969
H -2.6169 0.6405 -1.9557
C -0.4447 -1.7726 0.1532
Cl -4.1703 -1.6512 -1.2464
O 0.2434 -2.6903 0.8911
C -2.5320 -1.2362 -0.8831
O 0.9445 3.3512 -1.2549
C 0.3078 2.3007 -0.6939
H 1.1152 -0.2888 -0.0737
C 1.3245 4.1015 -0.1812
H -0.0861 1.7776 1.4026
C 1.6427 -2.5358 0.9826
C -0.7045 0.2593 -1.0639
H 1.7780 -1.6792 2.7031
H 1.9943 -3.4918 1.3632
H 2.0640 -2.3363 -0.0016
O 2.0245 -1.4738 1.7984
O -0.1869 1.4348 -1.5898
C -2.0193 -0.0372 -1.3673
H -2.1776 -3.0360 0.2396
C -1.7705 -2.1059 -0.1250

**COC(=O)C1CCN(C=O)CC1, C8H13NO3**

Vibrational wavenumbers, cm⁻¹: 29, 39, 88, 128, 154, 170, 234, 275, 314, 325, 354, 382, 422, 448, 509, 575, 631, 667, 792, 823, 828, 859, 903, 935, 1014, 1020, 1028, 1032, 1064, 1114, 1119, 1185, 1186, 1208, 1215, 1221, 1254, 1275, 1309, 1336, 1364, 1382, 1389, 1393, 1419, 1427, 1477, 1479, 1483, 1493, 1497, 1499, 1508, 1509, 1744, 1786, 2978, 3013, 3044, 3050, 3053, 3061, 3065, 3105, 3113, 3120, 3136, 3148, 3181
Zero-point energy: 5.789 eV
Entropy at 298.15 K (vibrations below 60 cm^-1 counted as 60): 446.1 J/(mol K)
Rotational constants (GHz): 2.072, 0.535, 0.490

25
COC(=O)C1CCN(C=O)CC1 C8H13NO3
C 0.0288 0.3772 -1.7123
C -1.4111 0.3962 -1.2080
H 2.0050 -0.1465 -1.0292
H -0.9471 -0.4697 1.3584
C 1.1600 1.1243 0.4008
H -3.2339 -1.2790 -1.8393
H 1.2681 2.0535 2.8693
H -1.5468 1.2313 -0.5188
H 1.2463 -1.5394 0.9064
O 1.9915 0.7803 1.3968
C -0.8595 -1.2201 0.5657
H 0.6522 -2.1181 -0.6505
H -1.2113 -2.1731 0.9512
H 0.1140 -0.3639 -2.5093
O 0.6295 2.2049 0.3306
H 2.9097 1.3840 3.0848
C 2.2043 1.8031 2.3770
C 0.5802 -1.3086 0.0775
H -2.1067 0.5246 -2.0364
C 1.0096 -0.0012 -0.6030
C -2.6910 -1.6889 -0.9739
H 2.6103 2.6960 1.9096
O -2.9543 -2.7743 -0.4922
H 0.2830 1.3526 -2.1242
N -1.7308 -0.8450 -0.5310

**O=S(=O)(N[C@@H]1CCCNC1)C1CCCCC1, C11H22N2O2S**

Vibrational wavenumbers, cm⁻¹: 33, 40, 50, 97, 108, 160, 176, 229, 234, 248, 281, 289, 298, 343, 372, 400, 425, 440, 444, 449, 468, 496, 504, 554, 606, 620, 771, 776, 807, 836, 841, 867, 885, 892, 911, 912, 927, 942, 958, 989, 1021, 1038, 1053, 1071, 1072, 1095, 1124, 1126, 1134, 1151, 1162, 1172, 1179, 1188, 1210, 1239, 1250, 1281, 1290, 1302, 1304, 1312, 1322, 1327, 1340, 1364, 1368, 1374, 1376, 1383, 1387, 1390, 1393, 1394, 1428, 1456, 1484, 1490, 1491, 1492, 1495, 1497, 1501, 1503, 1514, 1514, 2909, 2931, 3010, 3018, 3021, 3024, 3028, 3032, 3041, 3043, 3076, 3079, 3081, 3085, 3089, 3092, 3097, 3101, 3108, 3113, 3550, 3569
Zero-point energy: 9.227 eV
Entropy at 298.15 K (vibrations below 60 cm^-1 counted as 60): 519.4 J/(mol K)
Rotational constants (GHz): 0.815, 0.283, 0.242

38
O=S(=O)(N[C@@H]1CCCNC1)C1CCCCC1 C11H22N2O2S
H 1.5773 1.5567 2.8195
C -2.7151 -1.4789 0.0978
C 2.0370 -0.3656 -0.0270
H -2.3820 -2.2710 0.7651
H -2.6465 1.1639 -0.7495
H 1.9585 -1.4326 -0.2321
H 4.5809 1.9795 -0.2338
H 2.8955 2.2067 -0.6697
H 3.6572 -0.0275 -1.4042
H 2.3758 -0.6632 2.0797
H -1.9578 -0.7359 -3.0383
O 0.1132 -2.1354 1.5243
C 3.5679 1.6348 -0.0231
H 1.3071 0.1522 -0.6571
C -2.6671 -0.1391 -2.4619
H -3.0505 0.6453 -3.1154
H 3.9387 1.4103 2.0828
H 3.2702 2.9728 1.6495
S 0.1089 -0.7484 1.8781
C 3.2105 1.9055 1.4341
C 1.7021 -0.0887 1.4352
O -0.1826 -0.3303 3.2159
N -3.2648 -2.0612 -1.1156
H -0.7633 -1.2261 -0.7177
H -1.5770 0.6031 1.4624
C -1.5294 -0.5941 -0.2694
H -3.9735 -2.7421 -0.8840
H -3.4499 -0.8553 0.6374
C 1.8112 1.3945 1.7686
H -4.5728 -0.4274 -1.5138
H -1.0932 1.0661 -1.5685
C -3.8021 -1.0421 -2.0063
C 3.4363 0.1517 -0.3515
C -1.9597 0.4797 -1.2600
H 1.0715 1.9395 1.1756
H 4.1713 -0.4138 0.2285
N -0.9399 0.0500 0.9058
H -4.2640 -1.5337 -2.8615

**NC[C@@](Oc1cncc(B(O)O)n1)(OC(F)(F)F)B(O)O, C7H10B2F3N3O6**

Vibrational wavenumbers, cm⁻¹: 26, 37, 56, 70, 88, 88, 115, 135, 147, 153, 167, 191, 231, 235, 248, 267, 295, 312, 346, 354, 377, 429, 439, 456, 470, 490, 497, 527, 538, 557, 571, 587, 602, 617, 646, 664, 693, 707, 710, 757, 776, 786, 846, 874, 907, 942, 963, 978, 991, 1010, 1030, 1036, 1042, 1089, 1100, 1139, 1148, 1151, 1192, 1216, 1220, 1225, 1279, 1312, 1340, 1360, 1390, 1396, 1409, 1418, 1435, 1473, 1490, 1491, 1594, 1624, 1676, 3064, 3124, 3194, 3211, 3527, 3614, 3731, 3828, 3858, 3883
Zero-point energy: 5.844 eV
Entropy at 298.15 K (vibrations below 60 cm^-1 counted as 60): 601.1 J/(mol K)
Rotational constants (GHz): 0.549, 0.213, 0.189

31
NC[C@@](Oc1cncc(B(O)O)n1)(OC(F)(F)F)B(O)O C7H10B2F3N3O6
H -2.2949 -1.0904 -0.0256
O 1.6996 0.4566 -0.2266
O -2.6361 -1.9367 0.2905
B -1.6756 -2.7826 0.7293
N 0.1407 -1.1292 0.2705
O -0.5301 1.1400 1.7982
O -1.9473 0.8913 -0.0416
H 3.4781 -1.3639 0.4230
C 1.4052 -0.7869 0.1785
C -0.1518 -2.3873 0.6849
O 1.0612 2.5568 -0.7449
H 0.6701 -4.2600 1.3252
H -1.6774 1.6813 -2.1828
F 1.7671 4.4675 -0.0598
C 1.0918 3.3936 0.3000
H -0.1707 -0.1699 -2.0708
F -0.1266 3.7775 0.6861
B -0.6659 0.9913 0.4523
H -0.4891 2.6614 -2.7253
H -2.9407 -4.1754 1.1772
C 0.5379 1.2338 -0.6196
C 2.4454 -1.6744 0.5039
H 0.3558 1.3426 2.1005
H -2.5859 0.9933 0.6703
N 2.1797 -2.8994 0.9145
O -1.9955 -4.0124 1.2064
N -0.8086 1.7036 -2.6979
F 1.6938 2.8667 1.3781
C 0.8824 -3.2524 0.9993
H 1.1086 0.9032 -2.6311
C 0.1788 0.8605 -2.0627

**CS(=O)(=O)C/C=C/B(O)O, C4H9BO4S**

Vibrational wavenumbers, cm⁻¹: 24, 52, 58, 110, 159, 196, 223, 256, 298, 337, 387, 435, 463, 497, 514, 534, 581, 650, 705, 763, 808, 861, 923, 971, 985, 1011, 1023, 1036, 1079, 1147, 1179, 1261, 1280, 1338, 1352, 1380, 1390, 1436, 1448, 1461, 1464, 1693, 3058, 3064, 3125, 3134, 3144, 3170, 3178, 3855, 3893
Zero-point energy: 3.930 eV
Entropy at 298.15 K (vibrations below 60 cm^-1 counted as 60): 446.7 J/(mol K)
Rotational constants (GHz): 2.787, 0.464, 0.450

19
CS(=O)(=O)C/C=C/B(O)O C4H9BO4S
B 0.3495 -1.3262 2.3418
H -2.1492 1.2757 -0.5620
O 1.1867 -1.1499 3.3981
H -0.7334 -2.6386 1.3620
H 1.5855 1.7343 -1.6481
H 0.5155 0.8624 1.7176
O -1.0220 -0.4264 -2.5622
O -0.1590 -2.5739 2.1244
H -1.2857 -0.9995 0.0882
C -0.7849 -0.0885 0.4011
C 0.0395 -0.0782 1.4554
H 1.5614 0.6199 -3.0419
H -0.6048 2.0096 -0.0837
S -0.5482 0.8605 -2.1402
H 1.3200 -1.9642 3.8882
H 1.4962 -0.0413 -1.3836
O -0.9017 2.0371 -2.8770
C 1.2117 0.7868 -2.0259
C -1.0771 1.1003 -0.4519